Computed electron affinities of radicals (gas phase, 298.15 K, ±2 kJ/mol):

| radical | anion | electron affinity (kJ/mol) |
| --- | --- | --- |
| CC(C)(C)[C](N)C(=O)NCN | CC(C)(C)[C-](N)C(=O)NCN | 110 |
| CC(C)(C)[C](N)C(=O)NCO | CC(C)(C)[C-](N)C(=O)NCO | 121 |
| CC(C)(C)[C](N)C(=O)NCc1ccc(F)cc1 | CC(C)(C)[C-](N)C(=O)NCc1ccc(F)cc1 | 123 |
| CC(C)(C)C(N)C(=O)NC[NH] | CC(C)(C)C(N)C(=O)NC[NH-] | 146 |
| CC(C)(C)CNC(=O)[C](N)C#N | CC(C)(C)CNC(=O)[C-](N)C#N | 173 |
| CC(C)(C)CNC(=O)C([NH])C#N | CC(C)(C)CNC(=O)C([NH-])C#N | 230 |
| CC(C)(C)C(N)C(=O)NC[O] | CC(C)(C)C(N)C(=O)NC[O-] | 247 |
| CC(C)(C)C(N)C(=O)[N]CN | CC(C)(C)C(N)C(=O)[N-]CN | 306 |
| CC(C)(C)C(N)C(=O)[N]Cc1ccc(F)cc1 | CC(C)(C)C(N)C(=O)[N-]Cc1ccc(F)cc1 | 312 |
| CC(C)(C)C(N)C(=O)[N]CO | CC(C)(C)C(N)C(=O)[N-]CO | 320 |
| CC(C)(C)C[N]C(=O)C(N)C#N | CC(C)(C)C[N-]C(=O)C(N)C#N | 330 |